**Proton affinities (calculated, gas phase, 298.15 K, machine-learned potential, ±0.02 eV)**

COc1ccc(C2CC2)s1:

ion formed,atom,proton affinity (eV)
C[OH+]c1ccc(C2CC2)s1,O,8.006

COc1ccc(CN)s1:

ion formed,atom,proton affinity (eV)
COc1ccc(C[NH3+])s1,N,9.618
C[OH+]c1ccc(CN)s1,O,8.113